**Enthalpies of homolysis (computed, gas phase, 298.15 K, from a machine-learned potential, ±0.02 eV)**

CCCC(=O)Nc1nccnc1CC(O)(S)[Si](C)(C)C:

bond	radicals formed	enthalpy of homolysis (eV)
C-S	CCCC(=O)Nc1nccnc1C[C](O)[Si](C)(C)C + [SH]	2.911
C-C	[CH2]c1nccnc1NC(=O)CCC + C[Si](C)(C)[C](O)S	3.069
C-Si	CCCC(=O)Nc1nccnc1C[C](O)S + C[Si](C)C	3.596
C-N	CCC[C]=O + C[Si](C)(C)C(O)(S)Cc1nccnc1[NH]	3.654
S-H	CCCC(=O)Nc1nccnc1CC(O)([S])[Si](C)(C)C + [H]	3.673
C-O	CCCC(=O)Nc1nccnc1C[C](S)[Si](C)(C)C + [OH]	3.689
C-C	[CH2]C + [CH2]C(=O)Nc1nccnc1CC(O)(S)[Si](C)(C)C	3.713
C-H	CCCC(=O)Nc1nccnc1[CH]C(O)(S)[Si](C)(C)C + [H]	3.811
C-C	[CH2]CC + C[Si](C)(C)C(O)(S)Cc1nccnc1N[C]=O	3.866
C-C	[CH3] + [CH2]CC(=O)Nc1nccnc1CC(O)(S)[Si](C)(C)C	3.903
C-Si	CCCC(=O)Nc1nccnc1CC(O)(S)[Si](C)C + [CH3]	4.051
C-H	CC[CH]C(=O)Nc1nccnc1CC(O)(S)[Si](C)(C)C + [H]	4.064
O-H	CCCC(=O)Nc1nccnc1CC([O])(S)[Si](C)(C)C + [H]	4.099
C-C	CCCC(=O)Nc1[c]nccn1 + [CH2]C(O)(S)[Si](C)(C)C	4.302
N-H	CCCC(=O)[N]c1nccnc1CC(O)(S)[Si](C)(C)C + [H]	4.307
C-H	C[CH]CC(=O)Nc1nccnc1CC(O)(S)[Si](C)(C)C + [H]	4.342
C-H	[CH2][Si](C)(C)C(O)(S)Cc1nccnc1NC(=O)CCC + [H]	4.381
C-H	[CH2]CCC(=O)Nc1nccnc1CC(O)(S)[Si](C)(C)C + [H]	4.412
C-N	CCCC([NH])=O + C[Si](C)(C)C(O)(S)Cc1[c]nccn1	4.701
C-H	CCCC(=O)Nc1n[c]cnc1CC(O)(S)[Si](C)(C)C + [H]	4.710
C-H	CCCC(=O)Nc1nc[c]nc1CC(O)(S)[Si](C)(C)C + [H]	4.731

CS(=O)(=O)c1cc(C#N)no1:

bond	radicals formed	enthalpy of homolysis (eV)
C-S	[CH3] + N#Cc1cc([S](=O)=O)on1	3.259
C-S	C[S](=O)=O + N#Cc1c[c]on1	3.528
C-H	[CH2]S(=O)(=O)c1cc(C#N)no1 + [H]	4.545
C-H	CS(=O)(=O)c1[c]c(C#N)no1 + [H]	5.405
C-C	CS(=O)(=O)c1c[c]no1 + [C]#N	5.702

Cc1ccc(C(C#N)CCF)cc1:

bond	radicals formed	enthalpy of homolysis (eV)
C-C	Cc1ccc([CH]C#N)cc1 + [CH2]CF	3.126
C-H	Cc1ccc([C](C#N)CCF)cc1 + [H]	3.595
C-H	[CH2]c1ccc(C(C#N)CCF)cc1 + [H]	3.890
C-C	[CH2]C(C#N)c1ccc(C)cc1 + [CH2]F	4.092
C-C	Cc1cc[c]cc1 + N#C[CH]CCF	4.139
C-H	Cc1ccc(C(C#N)C[CH]F)cc1 + [H]	4.338
C-H	Cc1ccc(C(C#N)[CH]CF)cc1 + [H]	4.403
C-C	[CH3] + N#CC(CCF)c1cc[c]cc1	4.501
C-C	Cc1ccc([CH]CCF)cc1 + [C]#N	4.696
C-H	Cc1[c]cc(C(C#N)CCF)cc1 + [H]	4.894
C-H	Cc1c[c]c(C(C#N)CCF)cc1 + [H]	4.911
C-F	[CH2]CC(C#N)c1ccc(C)cc1 + [F]	4.911

CCC=NCS:

bond	radicals formed	enthalpy of homolysis (eV)
C-S	[CH2]N=CCC + [SH]	2.739
C-N	CCC=[N] + [CH2]S	2.969
C-C	[CH3] + [CH2]C=NCS	3.412
C-H	CCC=N[CH]S + [H]	3.595
C-H	C[CH]C=NCS + [H]	3.763
S-H	CCC=NC[S] + [H]	3.790
C-C	[CH2]C + [CH]=NCS	3.943
C-H	CC[C]=NCS + [H]	4.225
C-H	[CH2]CC=NCS + [H]	4.437